# Computed proton affinities of CN(C)C=NC(=O)Cc1ccncc1 (gas phase, 298.15 K, from a machine-learned potential, ±2 kJ/mol)

| ion formed | atom | proton affinity (kJ/mol) |
| --- | --- | --- |
| CN(C)C=NC(=O)Cc1cc[nH+]cc1 | N | 985.0 |
| CN(C)C=[NH+]C(=O)Cc1ccncc1 | N | 969.1 |
| CN(C)C=NC(=[OH+])Cc1ccncc1 | O | 940.1 |